# Geometry and vibrations of CC(C)(C)C(=S)CC1CCC1, C10H18S, calculated (gas phase, Å, at the energy minimum)

29
C10H18S
H 1.65 -2.51 -1.79
H -1.20 -3.53 -1.24
C 0.94 0.53 -0.15
H 1.54 -0.07 0.54
H 1.14 -3.56 -0.46
H -0.20 4.48 1.21
H -1.69 2.51 -0.39
C 0.17 -0.35 -1.10
C -0.60 -1.86 0.76
H 1.62 2.77 1.27
H 0.76 2.12 2.69
C -0.08 -1.79 -0.68
C 0.01 1.43 0.66
H -0.06 3.03 -0.83
H 2.03 -2.07 -0.12
C -1.07 -2.51 -1.59
C -0.68 2.64 -0.02
H -2.04 -2.01 -1.58
C -0.46 3.43 1.29
C 1.28 -2.52 -0.77
H -0.74 0.84 1.19
H -1.57 -1.37 0.84
H -1.31 3.32 1.96
S -0.36 0.27 -2.51
H -0.72 -2.90 1.04
H -0.72 -2.54 -2.62
C 0.66 2.43 1.65
H 0.09 -1.40 1.47
H 1.61 1.17 -0.72

Frequencies (harmonic, cm-1): 40, 61, 80, 114, 173, 213, 231, 261, 280, 291, 304, 326, 342, 380, 420, 440, 497, 583, 647, 707, 772, 800, 833, 881, 914, 936, 948, 956, 962, 966, 982, 1013, 1038, 1044, 1072, 1124, 1150, 1191, 1204, 1226, 1229, 1254, 1259, 1265, 1272, 1285, 1295, 1317, 1333, 1383, 1396, 1403, 1430, 1480, 1483, 1487, 1488, 1491, 1493, 1505, 1514, 1518, 1525, 3033, 3034, 3039, 3042, 3052, 3062, 3068, 3070, 3096, 3108, 3111, 3114, 3116, 3120, 3123, 3123, 3133, 3136
Zero-point energy: 163.1 kcal/mol
Entropy at 298.15 K (vibrations below 60 cm^-1 counted as 60): 461.1 J/(mol K)
Rotational constants (GHz): 1.549, 0.588, 0.501